## Reaction enthalpies from bond strengths (computed, gas phase, 298.15 K, bond dissociation enthalpies in kJ/mol, machine-learned potential, ±3 kJ/mol)

N#CC(N)C(=O)OCCc1ccccc1 + C (methane) -> CN (methylamine) + N#CCC(=O)OCCc1ccccc1: ΔH 19.6 kJ/mol
  broken: N-C in N#CC(N)C(=O)OCCc1ccccc1 316.6, C-H in C (methane) 438.0
  formed: N-C in CN (methylamine) 352.4, C-H in N#CCC(=O)OCCc1ccccc1 382.6

C[Si](C)(C)c1ccc(Cc2ccccc2)[nH]1 + ClCl (chlorine) -> Cl (hydrogen chloride) + C[Si](C)(CCl)c1ccc(Cc2ccccc2)[nH]1: ΔH -114.8 kJ/mol
  broken: H-C in C[Si](C)(C)c1ccc(Cc2ccccc2)[nH]1 422.0, Cl-Cl in ClCl (chlorine) 242.0
  formed: H-Cl in Cl (hydrogen chloride) 431.1, C-Cl in C[Si](C)(CCl)c1ccc(Cc2ccccc2)[nH]1 347.7